## Tautomeric equilibria (calculated, gas phase, 298.15 K, ±3 kJ/mol)

tautomer A: tautomer B | ΔH (A to B) (kJ/mol) | ΔG (A to B) (kJ/mol)
- CC(=O)NCS(=O)(=O)NCC(F)(F)F: C=C(O)NCS(=O)(=O)NCC(F)(F)F | 107.6 | 112.2
- CC(=O)NCS(=O)(=O)NCC(F)(F)F: CC(O)=NCS(=O)(=O)NCC(F)(F)F | 56.0 | 58.1
- COc1ccc(C(N)C(=O)NCC2CC2)cc1: COc1ccc(C(N)=C(O)NCC2CC2)cc1 | 87.0 | 87.7
- COc1ccc(C(N)C(=O)NCC2CC2)cc1: COc1ccc(C(=N)C(O)NCC2CC2)cc1 | 82.3 | 83.3
- COc1ccc(C(N)C(=O)NCC2CC2)cc1: COc1ccc(C(N)C(O)=NCC2CC2)cc1 | 60.6 | 61.1
- O=C(C=CCO)C[N+](=O)[O-]: O=C(C=CCO)C=[N+]([O-])O | 38.4 | 39.3
- O=C(C=CCO)C[N+](=O)[O-]: [O-][N+](O)=C=C(O)C=CCO | 190.9 | 188.7
- O=C(C=CCO)C[N+](=O)[O-]: O=[N+]([O-])C=C(O)C=CCO | -10.3 | -4.8